Computed conformers (gas phase, atoms numbered as in the SMILES, hydrogens last, machine-learned potential, ±0.004 eV):

**N#C[C@H]1CCCC[C@H](F)CC1**

conformer,shape,energy above the lowest (eV)
1,differs in other angles,0.000
2,differs in other angles,0.021
3,differs in other angles,0.095
4,differs in other angles,0.134
5,differs in other angles,0.207

**FC(F)(F)c1ccc([C@H]2N[C@H]2CCl)cc1**

conformer,shape,energy above the lowest (eV)
1,F1-C2-C5-C6 -77°; C7-C8-C9-N10 12°; N10-C11-C12-Cl13 157°,0.000
2,F1-C2-C5-C6 -28°; C7-C8-C9-N10 -172°; N10-C11-C12-Cl13 -85°,0.028
3,F1-C2-C5-C6 159°; C7-C8-C9-N10 -150°; N10-C11-C12-Cl13 163°,0.124
4,F1-C2-C5-C6 -71°; C7-C8-C9-N10 -162°; N10-C11-C12-Cl13 -73°,0.155
5,F1-C2-C5-C6 -85°; C7-C8-C9-N10 -144°; N10-C11-C12-Cl13 20°,0.224